**Conformers, calculated (gas phase, atoms numbered as in the SMILES, hydrogens last, from a machine-learned potential, ±0.1 kcal/mol)**

C=C/C=C(\N)C(=O)C(C)=O:

conformer: shape, ΔE (kcal/mol)
1: C1-C2-C3-C4 175°; C3-C4-N5-H15 -35°; C3-C4-C6-O7 -179°; C4-C6-C8-C9 -137°, 0.00
2: C1-C2-C3-C4 24°; C3-C4-N5-H15 26°; C3-C4-C6-O7 -169°; C4-C6-C8-C9 -140°, 1.44
3: C1-C2-C3-C4 22°; C3-C4-N5-H15 30°; C3-C4-C6-O7 -179°; C4-C6-C8-C9 132°, 1.54
4: C1-C2-C3-C4 178°; C3-C4-N5-H15 147°; C3-C4-C6-O7 -1°; C4-C6-C8-C9 -148°; hydrogen bond N5-H···O10 2.06 Å, 2.21

19
C=C/C=C(\N)C(=O)C(C)=O conformer 1, 0.00 kcal/mol
C -2.70 2.06 0.88
C -2.19 1.19 -0.01
C -0.94 0.48 0.21
C -0.46 -0.47 -0.63
N -1.07 -0.89 -1.79
C 0.86 -1.09 -0.41
O 1.30 -1.93 -1.18
C 1.74 -0.71 0.78
C 3.20 -0.51 0.46
O 1.29 -0.65 1.90
H -2.19 2.26 1.81
H -3.63 2.57 0.68
H -2.72 1.01 -0.93
H -0.38 0.72 1.10
H -2.08 -0.92 -1.78
H -0.65 -1.73 -2.17
H 3.31 0.33 -0.23
H 3.57 -1.40 -0.05
H 3.75 -0.33 1.37

19
C=C/C=C(\N)C(=O)C(C)=O conformer 2, 1.44 kcal/mol
C -0.91 3.12 -0.94
C -0.64 2.44 0.19
C -0.44 1.01 0.33
C -0.03 0.15 -0.64
N 0.25 0.47 -1.95
C 0.24 -1.27 -0.32
O 0.80 -1.99 -1.13
C -0.17 -1.89 1.02
C 0.84 -2.83 1.61
O -1.25 -1.66 1.50
H -1.05 4.19 -0.91
H -1.05 2.63 -1.90
H -0.60 3.00 1.11
H -0.62 0.59 1.31
H 0.53 1.43 -2.11
H 0.83 -0.22 -2.40
H 1.77 -2.29 1.82
H 1.07 -3.61 0.89
H 0.44 -3.25 2.53

19
C=C/C=C(\N)C(=O)C(C)=O conformer 3, 1.54 kcal/mol
C 1.04 -1.03 2.98
C 1.36 -1.29 1.70
C 0.79 -0.70 0.51
C 0.16 0.50 0.42
N -0.10 1.37 1.46
C -0.41 0.96 -0.86
O -0.97 2.04 -0.95
C -0.32 0.12 -2.14
C -1.60 -0.01 -2.90
O 0.74 -0.32 -2.52
H 0.26 -0.34 3.26
H 1.53 -1.57 3.78
H 2.11 -2.06 1.52
H 0.95 -1.23 -0.42
H 0.58 1.35 2.21
H -0.35 2.29 1.15
H -1.97 0.98 -3.15
H -2.36 -0.48 -2.27
H -1.44 -0.60 -3.80

19
C=C/C=C(\N)C(=O)C(C)=O conformer 4, 2.21 kcal/mol
C -0.29 2.07 3.30
C -0.76 1.39 2.24
C 0.08 0.89 1.19
C -0.34 0.17 0.12
N -1.63 -0.30 -0.08
C 0.70 -0.27 -0.85
O 1.88 0.01 -0.74
C 0.29 -1.05 -2.11
C 1.29 -2.04 -2.61
O -0.75 -0.80 -2.68
H -0.95 2.43 4.08
H 0.77 2.27 3.41
H -1.83 1.21 2.19
H 1.15 1.09 1.24
H -1.91 -0.33 -1.05
H -2.33 0.13 0.51
H 1.45 -2.81 -1.85
H 2.25 -1.55 -2.77
H 0.93 -2.49 -3.53

C=C/C=C(\N)C(=O)C1CCC1:

1: C1-C2-C3-C4 -176°; C3-C4-N5-H16 32°; C3-C4-C6-O7 -175°; C4-C6-C8-C9 176°, 0.00
2: C1-C2-C3-C4 175°; C3-C4-N5-H16 -165°; C3-C4-C6-O7 173°; C4-C6-C8-C9 -179°, 0.52
3: C1-C2-C3-C4 23°; C3-C4-N5-H16 163°; C3-C4-C6-O7 -173°; C4-C6-C8-C9 72°, 1.35